**Computed conformers (gas phase, atoms numbered as in the SMILES, hydrogens last, machine-learned potential, ±0.004 eV)**

**O=C1NC(=O)[C@@H](CCO)[C@H]1OC(F)(F)F**

conformer: shape | relative energy (eV)
- 1: C4-C6-C7-C8 44°; C6-C7-C8-O9 49°; C7-C8-O9-H22 60°; C6-C10-O11-C12 -100°; C10-O11-C12-F13 56°; hydrogen bond O9-H···O11 2.29 Å | 0.000
- 2: C4-C6-C7-C8 58°; C6-C7-C8-O9 -59°; C7-C8-O9-H22 -59°; C6-C10-O11-C12 -100°; C10-O11-C12-F13 56° | 0.025
- 3: C4-C6-C7-C8 -71°; C6-C7-C8-O9 82°; C7-C8-O9-H22 -57°; C6-C10-O11-C12 -127°; C10-O11-C12-F13 59°; hydrogen bond O9-H···O5 1.90 Å | 0.044
- 4: C4-C6-C7-C8 -75°; C6-C7-C8-O9 -60°; C7-C8-O9-H22 173°; C6-C10-O11-C12 -131°; C10-O11-C12-F13 -60° | 0.045
- 5: C4-C6-C7-C8 -167°; C6-C7-C8-O9 56°; C7-C8-O9-H22 73°; C6-C10-O11-C12 -144°; C10-O11-C12-F13 -60° | 0.050

**O=C1NC(=O)[C@H](OC(F)(F)F)[C@H]1CCl**

- 1: C4-C6-O7-C8 138°; C6-O7-C8-F9 58°; C6-C12-C13-Cl14 55° | 0.000
- 2: C4-C6-O7-C8 128°; C6-O7-C8-F9 -62°; C6-C12-C13-Cl14 56° | 0.001
- 3: C4-C6-O7-C8 151°; C6-O7-C8-F9 60°; C6-C12-C13-Cl14 55° | 0.003
- 4: C4-C6-O7-C8 107°; C6-O7-C8-F9 -176°; C6-C12-C13-Cl14 -65° | 0.115
- 5: C4-C6-O7-C8 -44°; C6-O7-C8-F9 -140°; C6-C12-C13-Cl14 56° | 0.133

19
O=C1NC(=O)[C@H](OC(F)(F)F)[C@H]1CCl conformer 1, 0.000 eV
O 0.1070 2.3843 2.0740
C -0.1080 1.7530 1.0751
N -0.4914 2.2774 -0.1460
C -0.6516 1.3424 -1.1519
O -1.0640 1.5491 -2.2576
C -0.1729 0.0050 -0.5823
O -1.1298 -0.9934 -0.9150
C -0.6157 -2.1664 -1.3232
F 0.1921 -2.7059 -0.3963
F 0.1061 -2.0503 -2.4349
F -1.6121 -2.9960 -1.5431
C -0.0402 0.2380 0.9201
C 1.1846 -0.3349 1.6007
Cl 2.6773 0.2324 0.8021
H -0.6643 3.2605 -0.2850
H 0.7929 -0.2155 -1.0387
H -0.9286 -0.1674 1.4119
H 1.2278 0.0064 2.6302
H 1.1908 -1.4186 1.5598

19
O=C1NC(=O)[C@H](OC(F)(F)F)[C@H]1CCl conformer 2, 0.001 eV
O 2.5774 -1.4464 -1.1741
C 1.8684 -0.7289 -0.5225
N 2.2842 0.3592 0.2244
C 1.2657 1.0434 0.8641
O 1.3919 1.9470 1.6407
C -0.0445 0.4363 0.3579
O -0.9220 0.2190 1.4550
C -2.1552 0.7377 1.3141
F -2.1419 2.0615 1.1878
F -2.8583 0.4137 2.3775
F -2.7759 0.2535 0.2276
C 0.3625 -0.8609 -0.3305
C -0.3479 -1.1997 -1.6226
Cl -0.1823 0.1279 -2.8042
H 3.2545 0.6148 0.3190
H -0.4755 1.1409 -0.3544
H 0.2099 -1.6842 0.3729
H -1.4096 -1.3541 -1.4603
H 0.0986 -2.0808 -2.0723

19
O=C1NC(=O)[C@H](OC(F)(F)F)[C@H]1CCl conformer 3, 0.003 eV
O -0.3146 2.5520 -1.7775
C 0.0454 1.8164 -0.8990
N 0.7884 2.1830 0.2074
C 1.0574 1.1568 1.0924
O 1.7284 1.2288 2.0823
C 0.3201 -0.0807 0.5727
O 1.2712 -1.1407 0.5369
C 0.7653 -2.3747 0.6962
F -0.1274 -2.6780 -0.2610
F 0.1371 -2.5256 1.8605
F 1.7558 -3.2363 0.6294
C -0.2176 0.3178 -0.8021
C -1.6758 0.0105 -1.0759
Cl -2.7194 0.7292 0.1834
H 1.1183 3.1242 0.3525
H -0.4814 -0.3096 1.2754
H 0.3869 -0.1646 -1.5735
H -1.8629 -1.0576 -1.0774
H -1.9750 0.4491 -2.0226

19
O=C1NC(=O)[C@H](OC(F)(F)F)[C@H]1CCl conformer 4, 0.115 eV
O 0.9949 1.8200 2.4500
C 0.3536 1.1357 1.6976
N -0.9931 0.8518 1.8203
C -1.5141 0.0521 0.8188
O -2.6431 -0.3440 0.7513
C -0.3703 -0.2297 -0.1689
O -0.1658 -1.6385 -0.2389
C -0.5848 -2.2491 -1.3685
F -0.3989 -3.5434 -1.2108
F 0.1043 -1.8459 -2.4372
F -1.8682 -2.0214 -1.6281
C 0.8573 0.4556 0.4300
C 1.5123 1.5011 -0.4536
Cl 2.1879 0.7593 -1.9209
H -1.5503 1.1857 2.5913
H -0.6281 0.1696 -1.1498
H 1.5914 -0.2992 0.7111
H 0.7941 2.2527 -0.7748
H 2.3210 1.9877 0.0810

**O=C1NC(=O)[C@H](OC(F)(F)F)[C@H]1OC(F)(F)F**

- 1: C4-C6-O7-C8 116°; C6-O7-C8-F9 61°; C6-C12-O13-C14 -127°; C12-O13-C14-F15 -59° | 0.000
- 2: C4-C6-O7-C8 156°; C6-O7-C8-F9 -175°; C6-C12-O13-C14 -91°; C12-O13-C14-F15 -56° | 0.062
- 3: C4-C6-O7-C8 -73°; C6-O7-C8-F9 35°; C6-C12-O13-C14 -94°; C12-O13-C14-F15 -59° | 0.075

**O=C1NC(=O)[C@@H](OC(F)(F)F)[C@H]1S**

- 1: C4-C6-O7-C8 -146°; C6-O7-C8-F9 -55°; C6-C12-S13-H17 165° | 0.000
- 2: C4-C6-O7-C8 -114°; C6-O7-C8-F9 -179°; C6-C12-S13-H17 59° | 0.084

17
O=C1NC(=O)[C@@H](OC(F)(F)F)[C@H]1S conformer 1, 0.000 eV
O 2.4988 -1.4810 -1.3470
C 1.6114 -0.7242 -1.0579
N 1.3022 0.4499 -1.7229
C 0.2568 1.1653 -1.1685
O -0.2764 2.1320 -1.6308
C -0.0294 0.5033 0.1813
O -1.4227 0.5204 0.4192
C -1.7741 0.6727 1.7116
F -1.2051 -0.2493 2.4959
F -3.0796 0.5604 1.7969
F -1.4096 1.8618 2.1929
C 0.6000 -0.8875 0.0671
S -0.6527 -2.0913 -0.4708
H 1.7467 0.7171 -2.5866
H 0.4927 1.0896 0.9400
H 1.0838 -1.2222 0.9795
H 0.2571 -3.0170 -0.8000

17
O=C1NC(=O)[C@@H](OC(F)(F)F)[C@H]1S conformer 2, 0.084 eV
O -1.6432 -2.3954 -1.3471
C -0.9003 -1.4724 -1.1758
N -0.8878 -0.2987 -1.9222
C -0.0111 0.6679 -1.4717
O 0.2267 1.7185 -1.9998
C 0.5480 0.1526 -0.1382
O -0.2328 0.7726 0.8868
C 0.4268 1.6478 1.6760
F -0.4288 2.1008 2.5691
F 0.9221 2.6728 0.9897
F 1.4488 1.0740 2.3125
C 0.2519 -1.3481 -0.1746
S 0.0427 -2.2028 1.3848
H -1.4762 -0.1665 -2.7296
H 1.6010 0.3896 -0.0228
H 1.1009 -1.8440 -0.6517
H -0.9887 -1.4687 1.8147

**O=C1NC(=O)[C@@H](CF)[C@H]1Oc1ccccc1**

- 1: C4-C6-C7-F8 -173°; C6-C9-O10-C11 -154°; C9-O10-C11-C12 -26° | 0.000
- 2: C4-C6-C7-F8 -171°; C6-C9-O10-C11 -159°; C9-O10-C11-C12 -18° | 0.001
- 3: C4-C6-C7-F8 55°; C6-C9-O10-C11 -151°; C9-O10-C11-C12 -22° | 0.004
- 4: C4-C6-C7-F8 54°; C6-C9-O10-C11 -80°; C9-O10-C11-C12 -178° | 0.006
- 5: C4-C6-C7-F8 -83°; C6-C9-O10-C11 -156°; C9-O10-C11-C12 158° | 0.079

**O=C1NC(=O)[C@H]([N+](=O)[O-])[C@H]1B(O)O**

- 1: C4-C6-N7-O8 104°; C6-C10-B11-O12 155°; C10-B11-O12-H17 -5°; C10-B11-O13-H18 -179°; hydrogen bond O12-H···O1 2.06 Å | 0.000
- 2: C4-C6-N7-O8 -27°; C6-C10-B11-O12 145°; C10-B11-O12-H17 -2°; C10-B11-O13-H18 -4°; hydrogen bond O12-H···O1 2.06 Å; hydrogen bond O13-H···O9 2.20 Å | 0.139
- 3: C4-C6-N7-O8 117°; C6-C10-B11-O12 -144°; C10-B11-O12-H17 -176°; C10-B11-O13-H18 179° | 0.292

18
O=C1NC(=O)[C@H]([N+](=O)[O-])[C@H]1B(O)O conformer 1, 0.000 eV
O 0.3917 1.1401 -2.3412
C -0.1692 0.5964 -1.4191
N -1.4143 0.0052 -1.4855
C -1.8319 -0.5864 -0.3086
O -2.8840 -1.1245 -0.1159
C -0.6754 -0.4328 0.6925
N -1.2387 0.2267 1.9179
O -1.4270 -0.4788 2.8885
O -1.4925 1.4193 1.8333
C 0.3660 0.4157 -0.0200
B 1.8678 -0.1134 -0.0244
O 2.7351 0.2482 -0.9931
O 2.2374 -0.9271 0.9941
H -1.9832 0.0190 -2.3172
H -0.3259 -1.4071 1.0190
H 0.3778 1.4172 0.4223
H 2.3069 0.7716 -1.6830
H 3.1594 -1.1895 0.9403

18
O=C1NC(=O)[C@H]([N+](=O)[O-])[C@H]1B(O)O conformer 2, 0.139 eV
O -0.5231 1.7275 2.0211
C -0.6925 0.8737 1.1855
N -1.9245 0.4022 0.7689
C -1.8720 -0.5102 -0.2701
O -2.7996 -1.0633 -0.7861
C -0.4014 -0.5855 -0.6819
N 0.0907 -1.9825 -0.8370
O -0.4400 -2.8603 -0.1895
O 1.0658 -2.1153 -1.5695
C 0.3799 0.1333 0.4191
B 1.6259 1.0295 -0.0471
O 1.9335 2.1686 0.6017
O 2.3929 0.6449 -1.0926
H -2.7939 0.7203 1.1676
H -0.2837 -0.1211 -1.6591
H 0.7682 -0.6107 1.1251
H 1.3118 2.3578 1.3143
H 2.1620 -0.2089 -1.4705

18
O=C1NC(=O)[C@H]([N+](=O)[O-])[C@H]1B(O)O conformer 3, 0.292 eV
O -2.4378 -0.4995 -0.9637
C -1.4940 -0.4434 -0.2228
N -1.3066 -1.2581 0.8847
C -0.1684 -1.0020 1.6092
O 0.1992 -1.5662 2.6019
C 0.5519 0.1542 0.9023
N 0.5815 1.3052 1.8629
O 1.6712 1.6992 2.2344
O -0.5011 1.7595 2.2000
C -0.2857 0.4746 -0.3345
B 0.4493 0.1779 -1.7106
O 0.2162 1.0203 -2.7433
O 1.2549 -0.9198 -1.7277
H -1.9739 -1.9630 1.1540
H 1.5863 -0.1090 0.7125
H -0.6553 1.4985 -0.3217
H 0.6232 0.7885 -3.5792
H 1.6891 -1.1168 -2.5585